## Acidities (computed, gas phase, 298.15 K, ±2 kJ/mol)

### COc1ccc(C(O)C=CC(=O)P(C)C)cc1

| ion formed | atom | deprotonation enthalpy (kJ/mol) |
| --- | --- | --- |
| COc1ccc(C([O-])C=CC(=O)P(C)C)cc1 | O | 1489 |

### CP(C)C(=O)C=CCO

| ion formed | atom | deprotonation enthalpy (kJ/mol) |
| --- | --- | --- |
| CP(C)C(=O)C=CC[O-] | O | 1513 |

### CP(C)C(O)C=CC=O

| ion formed | atom | deprotonation enthalpy (kJ/mol) |
| --- | --- | --- |
| CP(C)C([O-])C=CC=O | O | 1459 |

### CS(=O)(=O)C(=O)C=CC(O)[SiH3]

| ion formed | atom | deprotonation enthalpy (kJ/mol) |
| --- | --- | --- |
| [CH2-]S(=O)(=O)C(=O)C=CC(O)[SiH3] | C | 1494 |